Vibrations (calculated, isolated molecules, harmonic):

COC/N=C/CN, C4H10N2O:

Vibrational wavenumbers, cm⁻¹: 61, 110, 144, 151, 193, 232, 277, 284, 420, 580, 717, 802, 892, 946, 970, 992, 1057, 1090, 1158, 1167, 1187, 1194, 1231, 1336, 1360, 1384, 1396, 1410, 1476, 1478, 1499, 1502, 1519, 1678, 1732, 3010, 3025, 3028, 3057, 3064, 3071, 3102, 3144, 3502, 3574
Zero-point energy: 390.0 kJ/mol
Entropy at 298.15 K (vibrations below 60 cm^-1 counted as 60): 379.9 J/(mol K)
Rotational constants (GHz): 6.768, 1.236, 1.138

COC/N=C\CN, C4H10N2O:

Vibrational wavenumbers, cm⁻¹: 38, 67, 131, 158, 214, 225, 341, 373, 448, 502, 677, 772, 857, 948, 990, 1000, 1075, 1089, 1113, 1181, 1184, 1189, 1234, 1316, 1333, 1375, 1411, 1424, 1470, 1485, 1491, 1496, 1523, 1666, 1709, 2948, 2983, 3000, 3049, 3064, 3086, 3109, 3149, 3513, 3601
Zero-point energy: 388.8 kJ/mol
Entropy at 298.15 K (vibrations below 60 cm^-1 counted as 60): 381.1 J/(mol K)
Rotational constants (GHz): 10.224, 1.027, 0.986

COC/N=C\CNC(C)=O, C6H12N2O2:

Vibrational wavenumbers, cm⁻¹: 31, 44, 67, 91, 96, 134, 167, 218, 289, 294, 382, 406, 433, 530, 582, 618, 666, 726, 839, 886, 902, 959, 998, 1018, 1058, 1067, 1093, 1149, 1154, 1188, 1226, 1275, 1310, 1332, 1397, 1408, 1410, 1419, 1463, 1478, 1481, 1493, 1499, 1503, 1520, 1544, 1717, 1745, 3013, 3036, 3057, 3074, 3076, 3092, 3110, 3132, 3140, 3145, 3150, 3648
Zero-point energy: 490.3 kJ/mol
Entropy at 298.15 K (vibrations below 60 cm^-1 counted as 60): 450.1 J/(mol K)
Rotational constants (GHz): 2.268, 0.832, 0.748

COC/N=C/CS(C)(=O)=O, C5H11NO3S:

Vibrational wavenumbers, cm⁻¹: 39, 53, 76, 145, 158, 188, 225, 236, 250, 292, 326, 358, 414, 464, 478, 523, 688, 699, 773, 867, 941, 969, 975, 987, 1026, 1087, 1093, 1157, 1181, 1190, 1200, 1232, 1264, 1334, 1354, 1366, 1380, 1409, 1447, 1458, 1465, 1478, 1498, 1507, 1522, 1716, 3013, 3024, 3064, 3078, 3078, 3103, 3112, 3151, 3151, 3172, 3179
Zero-point energy: 446.3 kJ/mol
Entropy at 298.15 K (vibrations below 60 cm^-1 counted as 60): 445.7 J/(mol K)
Rotational constants (GHz): 2.385, 0.605, 0.568